Distorted molecules: calculated positions (Å), displacements from the relaxed shape (Å), forces (eV/Å, ±0.009) and work on the way back, half of force times distance (eV); atoms in the order of the SMILES, hydrogens last

C=CC[C@@H]1CC[C@H](CF)C1

atom x y z dx dy dz Fx Fy Fz work
C1 1.32 2.64 -2.39 -0.01 0.15 -0.06 1.26 -10.24 -1.36 0.73
C2 1.61 2.34 -1.18 0.15 0.13 -0.14 -1.31 -1.90 8.58 0.82
C3 1.67 0.87 -0.48 -0.05 0.03 0.01 4.61 1.18 -0.37 0.10
C4 0.69 0.33 0.40 0.06 -0.05 -0.08 -7.10 3.96 1.83 0.39
C5 0.81 -0.94 1.07 -0.08 0.06 -0.02 4.59 -1.35 -3.37 0.19
C6 -0.42 -1.36 1.53 0.04 0.01 -0.18 -6.86 -1.67 7.64 0.83
C7 -1.58 -0.65 0.77 -0.05 0.07 -0.03 4.26 -1.78 -0.93 0.15
C8 -2.31 -1.67 0.06 0.05 0.07 0.00 -4.92 -3.08 -0.38 0.23
F9 -1.51 -2.60 -0.63 0.03 -0.02 0.06 -0.41 1.23 -0.01 0.02
C10 -0.75 0.17 -0.22 -0.01 -0.03 -0.06 -0.04 -1.42 -1.23 -0.06
H11 1.24 3.51 -2.71 0.10 0.01 -0.04 -1.02 7.38 -3.15 -0.05
H12 1.38 1.63 -3.05 -0.03 -0.09 0.04 -0.35 2.94 0.75 0.11
H13 1.41 3.01 -0.24 0.03 0.00 0.07 0.90 -0.28 -2.17 0.06
H14 2.65 0.65 0.21 -0.03 -0.18 0.18 -1.48 1.20 -2.18 0.28
H15 1.69 0.15 -1.24 -0.10 0.03 0.07 0.65 -0.98 -1.58 0.10
H16 0.33 1.05 1.22 -0.22 -0.06 -0.07 1.25 -0.22 -0.50 0.11
H17 1.05 -1.65 0.27 -0.08 0.05 -0.02 0.50 -0.31 -0.43 0.02
H18 1.68 -0.90 1.63 -0.03 0.10 -0.18 1.08 -0.43 1.79 0.20
H19 -0.66 -0.99 2.66 -0.13 -0.04 -0.06 1.08 -0.47 -2.04 0.00
H20 -0.67 -2.48 1.76 -0.07 -0.03 -0.03 1.01 1.78 -1.10 0.05
H21 -2.23 -0.08 1.33 -0.01 0.05 -0.07 -1.17 1.09 1.46 0.02
H22 -3.14 -1.19 -0.60 -0.08 0.08 0.03 1.74 -1.03 0.45 0.10
H23 -2.94 -2.39 0.77 -0.03 -0.02 0.01 1.31 1.69 -1.10 0.04
H24 -0.68 -0.54 -1.12 -0.07 -0.24 0.00 -0.08 1.75 0.69 0.21
H25 -1.38 1.03 -0.29 -0.12 -0.11 0.06 0.48 0.97 -1.28 0.12

Sum of the work: 4.79 eV. Energy above the relaxed shape: 4.72 eV

COCC[C@@H](Cl)[C@@H]1CO1

atom x y z dx dy dz Fx Fy Fz work
C1 3.04 -1.01 -0.83 0.04 0.01 -0.06 -0.83 1.20 1.19 0.05
O2 1.60 -0.84 -0.38 -0.05 0.08 0.00 4.00 -1.76 0.06 0.17
C3 0.89 -0.38 -1.43 0.02 -0.04 -0.03 -2.45 3.30 0.68 0.10
C4 -0.59 -0.25 -0.88 -0.04 -0.04 0.01 1.57 3.30 -3.53 0.12
C5 -0.64 0.63 0.30 0.02 -0.01 -0.06 -0.90 1.04 3.78 0.13
Cl6 -0.22 2.37 0.00 -0.03 0.03 0.00 0.24 -0.23 -0.39 0.01
C7 -2.07 0.77 0.94 -0.01 0.11 0.04 3.03 -2.53 -3.75 0.23
C8 -2.24 0.61 2.29 0.06 -0.09 -0.05 -3.16 2.44 5.72 0.35
O9 -2.44 -0.56 1.56 -0.01 -0.03 -0.04 0.57 0.34 -0.33 0.00
H10 3.50 0.01 -0.99 0.07 0.04 -0.01 -0.77 -1.10 -0.32 0.05
H11 3.58 -1.42 0.01 0.04 0.05 -0.05 -0.23 -0.26 0.05 0.01
H12 3.15 -1.69 -1.70 0.04 -0.05 -0.04 -0.36 0.50 0.28 0.03
H13 1.25 0.68 -1.66 -0.01 0.04 0.02 -0.49 -1.14 -0.21 0.02
H14 0.87 -0.97 -2.30 -0.01 0.01 0.00 0.32 -0.96 -1.07 0.01
H15 -1.18 0.25 -1.75 0.01 0.05 -0.08 0.60 -0.97 1.43 0.08
H16 -0.96 -1.17 -0.66 -0.03 0.04 -0.03 -1.04 -2.34 0.58 0.04
H17 0.07 0.32 1.15 0.04 0.03 0.03 -0.94 0.21 -1.52 0.04
H18 -2.77 1.05 0.21 0.05 0.00 -0.02 -1.11 0.82 -0.28 0.02
H19 -3.28 1.06 2.78 -0.05 -0.04 0.06 2.48 -1.11 -1.19 0.08
H20 -1.43 0.77 3.06 0.02 0.04 0.05 -0.53 -0.75 -1.18 0.05

Sum of the work: 1.57 eV. Energy above the relaxed shape: 1.58 eV